**Geometry and vibrations (computed, gas phase, Å, at the energy minimum)**

CO[C@H]1C[C@@H]1/C=C\Cc1ccccc1, C13H16O:

30
CO[C@H]1C[C@@H]1/C=C\Cc1ccccc1
C -0.669 -0.487 -1.779
C -2.078 -1.413 0.057
H -1.178 1.636 -2.229
H 2.220 2.281 -1.087
C 0.297 1.172 2.612
H -1.312 -2.625 1.633
H -1.591 -0.283 -3.806
H 0.208 -0.617 -3.820
H 1.099 1.175 -0.255
C 1.359 -1.139 1.510
C 1.672 0.961 2.649
H 2.323 1.697 3.100
H 0.214 -0.964 -1.377
C 1.195 1.925 -1.043
H 1.779 -2.037 1.074
H 0.531 2.764 -0.816
H -0.124 2.073 3.036
C -0.402 0.886 -2.359
H -0.315 -2.622 0.200
H -2.837 -0.373 -1.586
C -0.924 -1.981 0.842
C -0.540 0.231 2.022
H -1.606 0.411 1.979
C -0.649 -0.246 -3.280
C -1.945 -0.756 -1.101
H 3.269 -0.368 2.111
C 2.202 -0.198 2.095
C -0.020 -0.938 1.466
H -3.073 -1.538 0.465
O 0.894 1.374 -2.314

Frequencies (harmonic, cm-1): 33, 52, 57, 94, 128, 140, 173, 193, 250, 265, 319, 380, 409, 420, 469, 474, 489, 562, 627, 646, 708, 727, 743, 818, 830, 858, 860, 903, 908, 955, 977, 985, 988, 1005, 1014, 1019, 1030, 1051, 1068, 1092, 1100, 1122, 1153, 1172, 1180, 1186, 1200, 1218, 1228, 1241, 1260, 1272, 1312, 1319, 1343, 1367, 1404, 1452, 1473, 1483, 1490, 1498, 1502, 1512, 1532, 1631, 1652, 1696, 3009, 3034, 3073, 3082, 3108, 3140, 3145, 3148, 3166, 3174, 3177, 3178, 3187, 3194, 3206, 3246
Zero-point energy: 161.5 kcal/mol
Entropy at 298.15 K (vibrations below 60 cm^-1 counted as 60): 481.8 J/(mol K)
Rotational constants (GHz): 0.953, 0.548, 0.415

CO[C@H]1C[C@H]1/C=C/N, C6H11NO:

19
CO[C@H]1C[C@H]1/C=C/N
C 1.063 0.003 0.242
H 1.744 -0.817 0.432
O -0.033 1.121 -1.705
H 1.126 2.218 0.327
H -2.376 -0.449 2.367
H 0.146 -1.896 1.933
H -1.748 -1.672 3.286
H -1.089 -0.661 -1.598
C -0.556 -1.091 1.755
C -0.229 -0.077 0.947
N -1.805 -1.280 2.360
C 1.129 0.605 -1.144
H -0.230 -0.372 -3.130
H -0.940 0.723 0.769
H 2.770 1.457 0.078
H 1.808 0.151 -1.859
C 1.698 1.362 0.000
C -0.796 0.102 -2.323
H -1.682 0.573 -2.738

Frequencies (harmonic, cm-1): 68, 134, 142, 170, 200, 256, 300, 342, 385, 479, 484, 622, 706, 768, 830, 836, 883, 955, 982, 1036, 1061, 1083, 1098, 1127, 1163, 1173, 1189, 1223, 1236, 1268, 1319, 1335, 1395, 1431, 1476, 1498, 1500, 1517, 1655, 1735, 3005, 3070, 3108, 3142, 3146, 3150, 3158, 3170, 3241, 3547, 3649
Zero-point energy: 103.6 kcal/mol
Entropy at 298.15 K (vibrations below 60 cm^-1 counted as 60): 387.0 J/(mol K)
Rotational constants (GHz): 3.267, 1.213, 0.965

CO[C@H]1C[C@H]1/C=C\N, C6H11NO:

19
CO[C@H]1C[C@H]1/C=C\N
H 1.404 -1.193 -0.276
H 0.214 -0.086 -3.515
H 1.630 0.488 1.533
C -0.817 -0.541 -1.826
C -0.752 -0.971 -0.559
H 0.521 2.659 1.015
O -0.409 0.918 1.649
C 0.644 0.059 1.376
H -0.372 1.770 -0.244
H 1.139 -0.075 -2.134
C -0.370 2.058 0.809
C 0.487 -0.947 0.249
H -1.751 -0.589 -2.368
H -0.552 -1.621 2.076
H -1.659 -1.338 -0.102
N 0.222 0.077 -2.523
C 0.429 -1.373 1.700
H -1.256 2.646 1.029
H 1.247 -1.942 2.113

Frequencies (harmonic, cm-1): 34, 138, 155, 172, 216, 260, 314, 353, 439, 486, 612, 636, 681, 754, 781, 823, 860, 946, 988, 1027, 1066, 1071, 1094, 1127, 1136, 1167, 1187, 1223, 1227, 1269, 1311, 1345, 1401, 1458, 1476, 1498, 1503, 1514, 1652, 1718, 3005, 3078, 3104, 3123, 3143, 3146, 3186, 3207, 3242, 3563, 3668
Zero-point energy: 103.8 kcal/mol
Entropy at 298.15 K (vibrations below 60 cm^-1 counted as 60): 382.9 J/(mol K)
Rotational constants (GHz): 2.865, 1.556, 1.192

CO[C@H]1C[C@@H]1/C=C\N, C6H11NO:

19
CO[C@H]1C[C@@H]1/C=C\N
H -1.005 2.192 -1.689
C -1.633 1.930 0.280
C -1.052 1.510 -0.851
H -2.495 1.439 2.051
C 1.681 -2.186 0.773
O 0.428 -1.657 0.388
H 1.164 -0.896 -2.064
H 1.547 0.841 -1.624
H -1.150 -0.635 -1.343
H 2.388 -2.161 -0.060
H 2.103 -1.624 1.610
H -1.616 0.200 1.351
C 0.956 -0.043 -1.435
H 1.515 -3.215 1.078
C -0.484 0.148 -0.998
N -1.721 1.196 1.458
H -2.026 2.936 0.349
C 0.541 -0.332 -0.025
H 0.858 0.358 0.751

Frequencies (harmonic, cm-1): 72, 81, 130, 178, 201, 301, 310, 392, 403, 493, 521, 627, 683, 733, 814, 835, 957, 961, 985, 1015, 1050, 1065, 1105, 1127, 1138, 1176, 1188, 1194, 1238, 1252, 1311, 1334, 1410, 1450, 1474, 1499, 1504, 1516, 1653, 1714, 3006, 3067, 3122, 3134, 3142, 3142, 3178, 3198, 3238, 3568, 3681
Zero-point energy: 103.7 kcal/mol
Entropy at 298.15 K (vibrations below 60 cm^-1 counted as 60): 387.2 J/(mol K)
Rotational constants (GHz): 3.682, 1.298, 1.027

CO[C@H]1C[C@@H]1/C=C/[Si](C)(C)C, C9H18OSi:

29
CO[C@H]1C[C@@H]1/C=C/[Si](C)(C)C
H -1.063 -3.777 -1.030
H -3.734 -2.227 -1.433
H 3.858 1.038 0.833
H -0.311 2.912 -0.274
C 1.383 1.497 -0.629
H 3.256 1.392 2.467
H 0.358 -2.957 -0.391
C -3.153 -1.303 -1.422
H 2.275 1.511 -1.240
C -0.711 0.131 -0.308
C 0.762 2.855 -0.377
C 3.659 1.835 1.553
H -1.229 1.023 0.043
H -2.832 -1.137 1.809
H 1.101 -0.610 -1.054
H -2.746 -2.851 1.405
H -2.876 -1.066 -2.449
H -0.205 -2.605 -2.027
H -3.803 -0.506 -1.058
O 2.763 2.789 1.015
C 0.569 0.266 -0.693
H -1.330 -2.026 2.061
H 1.232 3.692 -0.870
Si -1.639 -1.478 -0.339
H 4.582 2.358 1.783
C 1.543 2.214 0.701
H 1.008 1.772 1.538
C -0.531 -2.825 -1.009
C -2.186 -1.914 1.395

Frequencies (harmonic, cm-1): 15, 50, 71, 91, 120, 154, 155, 173, 178, 178, 184, 196, 206, 239, 276, 313, 366, 428, 466, 547, 631, 675, 699, 700, 736, 743, 787, 798, 812, 858, 862, 875, 885, 915, 969, 1011, 1042, 1071, 1091, 1096, 1132, 1180, 1187, 1237, 1245, 1262, 1286, 1286, 1294, 1346, 1354, 1422, 1458, 1460, 1462, 1471, 1471, 1474, 1479, 1500, 1504, 1515, 1651, 3005, 3025, 3026, 3027, 3066, 3096, 3106, 3108, 3108, 3110, 3112, 3113, 3113, 3128, 3147, 3150, 3174, 3246
Zero-point energy: 156.1 kcal/mol
Entropy at 298.15 K (vibrations below 60 cm^-1 counted as 60): 517.9 J/(mol K)
Rotational constants (GHz): 1.833, 0.368, 0.353

CO[C@H]1C[C@@H]1/C=C\[Si](C)(C)C, C9H18OSi:

29
CO[C@H]1C[C@@H]1/C=C\[Si](C)(C)C
H 0.172 -2.502 -0.069
H 1.448 0.056 3.396
C 0.463 -0.115 2.989
C 1.363 0.702 0.707
H -0.075 -0.960 3.391
H -3.497 1.658 2.172
H -2.266 1.480 0.898
H 2.439 -0.966 -3.342
C -1.171 -0.075 -1.870
C 1.402 -0.631 -3.394
C -2.445 1.781 1.933
H 2.042 1.363 1.243
H -1.199 0.965 -2.200
O -1.716 0.969 2.833
H 0.069 2.050 2.722
H -0.469 -0.456 1.019
H 0.007 -3.085 -1.725
H 0.877 -1.278 -4.098
Si 0.594 -0.678 -1.710
H 2.468 0.912 -1.021
H -1.710 -0.674 -2.607
H -1.716 -0.141 -0.928
H 1.398 0.380 -3.804
H 1.609 -2.831 -1.029
C -0.351 1.056 2.598
C 0.246 0.189 1.512
C 0.594 -2.436 -1.072
H -2.170 2.833 2.045
C 1.594 0.432 -0.589

Frequencies (harmonic, cm-1): 32, 49, 77, 102, 129, 147, 149, 164, 172, 186, 189, 214, 218, 230, 268, 322, 412, 462, 488, 546, 611, 676, 691, 699, 705, 708, 776, 779, 819, 856, 862, 866, 886, 907, 992, 1008, 1022, 1068, 1098, 1115, 1129, 1176, 1187, 1231, 1257, 1270, 1286, 1288, 1294, 1311, 1396, 1429, 1457, 1460, 1460, 1469, 1470, 1473, 1478, 1499, 1502, 1516, 1647, 3006, 3026, 3026, 3027, 3068, 3097, 3106, 3108, 3109, 3109, 3111, 3114, 3114, 3122, 3146, 3149, 3182, 3246
Zero-point energy: 156.2 kcal/mol
Entropy at 298.15 K (vibrations below 60 cm^-1 counted as 60): 513.7 J/(mol K)
Rotational constants (GHz): 1.572, 0.477, 0.435